**Proton affinities of C=Cc1ccnc(C)n1, computed (isolated molecules, 298.15 K, ±0.5 kcal/mol)**

| ion formed | atom | proton affinity (kcal/mol) |
| --- | --- | --- |
| C=Cc1cc[nH+]c(C)n1 | N | 223.2 |
| C=Cc1ccnc(C)[nH+]1 | N | 221.0 |